# Calculated enthalpies of isomers (isolated molecules, 298.15 K)

## C8H16O3 (±0.02 eV)

isomer: ΔH relative to the lowest isomer listed (eV)
CC[C@H](O)CC(=O)CCCO: 0.000
CCC(CC(C)=O)(OC)OC: 0.577
CCCC(OC)(OC)C(C)=O: 0.702
CCC(C[C@H]1CO1)(OC)OC: 1.794
COC(CC1CC1)(OC)OC: 1.804

## C7H15O3PS (±0.01 eV)

COP(=O)(OC)[C@H]1CCC[C@@H]1S: 0.000
COP(=O)(OC)[C@H]1CCC[C@H]1S: 0.049

## C8H11BrO2 (±0.009 eV)

O=C(/C=C/C1CCC1)OCBr: 0.000
O=C(/C=C\C1CCC1)OCBr: 0.080

## C3H4ClFO (±0.007 eV)

F/C=C\OCCl: 0.000
F/C=C/OCCl: 0.033

## C9H17NO2 (±0.02 eV)

CC(C)N1CC[C@H](CO)CC1=O: 0.000
CC(C)(C)N1CC[C@H](O)CC1=O: 0.007
CC(C)(C)[C@H]1CCN(O)C(=O)C1: 1.133

## C13H13FN6O2S (±0.014 eV)

CCO[C@H](/N=C/c1cccnc1S)C(=O)c1nnc(F)c(N)n1: 0.000
CCO[C@H](/N=C\c1cccnc1S)C(=O)c1nnc(F)c(N)n1: 0.287

## C16H28Cl2O3S (±0.014 eV)

C[C@H](C1CCCCC1)[C@](O)(CO[C@H](S)CO)[C@]1(Cl)CC[C@H]1Cl: 0.000
C[C@H](C1CCCCC1)[C@](O)(CO[C@@H](S)CO)[C@@]1(Cl)CC[C@@H]1Cl: 0.024
C[C@H](C1CCCCC1)[C@@](O)(CO[C@H](S)CO)[C@]1(Cl)CC[C@H]1Cl: 0.051
C[C@H](C1CCCCC1)[C@](O)(CO[C@H](S)CO)[C@@]1(Cl)CC[C@H]1Cl: 0.374

## C9H15F3O (±0.01 eV)

CC(C)(C)[C@H]1CC[C@@H]1OC(F)(F)F: 0.000
CC(C)(C)[C@H]1CC[C@H]1OC(F)(F)F: 0.151